Relaxed molecules, calculated positions (Å). Atoms in the order of the SMILES, hydrogens last

## CC(=O)[C@H]1C[C@@H]1C1CCC1

Bonds of each atom but hydrogen, with their lengths:
C1: C2 1.506, H11 1.091, H12 1.086, H13 1.090
C2: C1 1.506, O3 1.215, C4 1.483
O3: C2 1.215
C4: C2 1.483, C5 1.517, C6 1.519, H14 1.081
C5: C4 1.517, C6 1.486, H15 1.079, H16 1.079
C6: C4 1.519, C5 1.486, C7 1.494, H17 1.084
C7: C6 1.494, C8 1.547, C10 1.546, H18 1.094
C8: C7 1.547, C9 1.545, H19 1.087, H20 1.090
C9: C8 1.545, C10 1.544, H21 1.087, H22 1.089
C10: C7 1.546, C9 1.544, H23 1.089, H24 1.090

Angles: C1–C2–O3 122°, C1–C2–C4 116°, O3–C2–C4 122°, C2–C4–C5 117°, C2–C4–C6 117°, C5–C4–C6 59°, C4–C5–C6 61°, C4–C6–C5 61°, C4–C6–C7 119°, C5–C6–C7 121°, C6–C7–C8 119°, C6–C7–C10 119°, C8–C7–C10 88°, C7–C8–C9 88°, C8–C9–C10 88°, C7–C10–C9 88°

24
CC(=O)[C@H]1C[C@@H]1C1CCC1
C -0.994 3.517 -0.192
C -1.512 2.115 -0.006
O -2.609 1.776 -0.404
C -0.608 1.164 0.685
C -1.255 0.068 1.510
C -0.623 -0.279 0.211
C 0.665 -1.035 0.167
C 0.623 -2.578 0.058
C 1.861 -2.497 -0.862
C 1.497 -1.022 -1.136
H -0.774 3.958 0.781
H -1.729 4.120 -0.716
H -0.060 3.493 -0.754
H 0.340 1.553 1.030
H -0.744 -0.220 2.416
H -2.333 0.100 1.551
H -1.311 -0.457 -0.607
H 1.295 -0.745 1.013
H 0.694 -3.156 0.976
H -0.260 -2.895 -0.497
H 1.911 -3.176 -1.709
H 2.783 -2.575 -0.288
H 2.303 -0.295 -1.225
H 0.840 -0.936 -2.002

## COC(=O)[C@H]1[C@H]2[C@@H](c3ccc(OC)cc3)[C@@H]12

Bonds of each atom but hydrogen, with their lengths:
C1: O2 1.432, H17 1.083, H18 1.088, H19 1.087
O2: C1 1.432, C3 1.337
C3: O2 1.337, O4 1.206, C5 1.505
O4: C3 1.206
C5: C3 1.505, C6 1.493, C16 1.486, H20 1.086
C6: C5 1.493, C7 1.494, C16 1.509, H21 1.074
C7: C6 1.494, C8 1.497, C16 1.499, H22 1.087
C8: C7 1.497, C9 1.385, C15 1.399
C9: C8 1.385, C10 1.398, H23 1.082
C10: C9 1.398, C11 1.390, H24 1.078
C11: C10 1.390, O12 1.361, C14 1.399
O12: C11 1.361, C13 1.414
C13: O12 1.414, H25 1.091, H26 1.092, H27 1.085
C14: C11 1.399, C15 1.382, H28 1.081
C15: C8 1.399, C14 1.382, H29 1.083
C16: C5 1.486, C6 1.509, C7 1.499, H30 1.075

Angles: C1–O2–C3 114°, O2–C3–O4 124°, O2–C3–C5 112°, O4–C3–C5 124°, C3–C5–C6 123°, C3–C5–C16 124°, C6–C5–C16 61°, C5–C6–C7 100°, C5–C6–C16 59°, C7–C6–C16 60°, C6–C7–C8 123°, C6–C7–C16 61°, C8–C7–C16 124°, C7–C8–C9 121°, C7–C8–C15 120°, C9–C8–C15 118°, C8–C9–C10 121°, C9–C10–C11 119°, C10–C11–O12 125°, C10–C11–C14 120°, O12–C11–C14 116°, C11–O12–C13 117°, C11–C14–C15 120°, C8–C15–C14 121°, C5–C16–C6 60°, C5–C16–C7 100°, C6–C16–C7 60°

C7 [C@@H]: H22, C8, C16 clockwise seen from C6

30
COC(=O)[C@H]1[C@H]2[C@@H](c3ccc(OC)cc3)[C@@H]12
C 2.193 -0.368 -1.496
O 2.144 0.706 -0.550
C 1.331 1.709 -0.896
O 0.759 1.780 -1.955
C 1.269 2.777 0.163
C 0.025 3.084 0.929
C -0.101 1.840 1.746
C -0.424 0.502 1.157
C -1.296 0.376 0.088
C -1.622 -0.875 -0.443
C -1.068 -2.019 0.119
O -1.307 -3.286 -0.316
C -2.188 -3.427 -1.413
C -0.189 -1.907 1.201
C 0.126 -0.660 1.708
C 1.235 2.509 1.624
H 2.896 -1.084 -1.088
H 1.206 -0.814 -1.595
H 2.525 -0.006 -2.466
H 1.836 3.651 -0.142
H -0.428 4.045 1.087
H -0.565 2.004 2.715
H -1.710 1.268 -0.363
H -2.293 -0.933 -1.285
H -3.178 -3.034 -1.179
H -1.800 -2.921 -2.300
H -2.257 -4.492 -1.606
H 0.236 -2.809 1.619
H 0.819 -0.581 2.536
H 1.823 2.968 2.398

## NCCCCOS(=O)(=O)O

Bonds of each atom but hydrogen, with their lengths:
N1: C2 1.472, H11 1.015, H12 1.012
C2: N1 1.472, C3 1.524, H13 1.090, H14 1.094
C3: C2 1.524, C4 1.535, H15 1.092, H16 1.092
C4: C3 1.535, C5 1.513, H17 1.092, H18 1.093
C5: C4 1.513, O6 1.447, H19 1.089, H20 1.088
O6: C5 1.447, S7 1.586
S7: O6 1.586, O8 1.416, O9 1.414, O10 1.546
O8: S7 1.416
O9: S7 1.414
O10: S7 1.546, H21 1.029

Angles: N1–C2–C3 114°, C2–C3–C4 117°, C3–C4–C5 116°, C4–C5–O6 110°, C5–O6–S7 117°, O6–S7–O8 103°, O6–S7–O9 110°, O6–S7–O10 101°, O8–S7–O9 122°, O8–S7–O10 111°, O9–S7–O10 107°

21
NCCCCOS(=O)(=O)O
N -0.199 -0.217 1.802
C -0.133 1.225 1.514
C -0.349 1.567 0.045
C 0.764 1.170 -0.935
C 0.585 -0.157 -1.640
O 0.817 -1.245 -0.715
S -0.303 -2.364 -0.613
O 0.213 -3.261 0.354
O -0.672 -2.797 -1.908
O -1.491 -1.559 -0.038
H 0.680 -0.669 1.570
H -0.350 -0.370 2.791
H -0.926 1.701 2.090
H 0.814 1.654 1.854
H -0.462 2.652 0.004
H -1.300 1.145 -0.287
H 0.812 1.919 -1.728
H 1.739 1.186 -0.441
H 1.315 -0.276 -2.439
H -0.412 -0.249 -2.066
H -1.140 -1.054 0.787

## N#CCCOC(=O)/C=C\Cc1ccccc1

Bonds of each atom but hydrogen, with their lengths:
N1: C2 1.156
C2: N1 1.156, C3 1.462
C3: C2 1.462, C4 1.522, H17 1.088, H18 1.089
C4: C3 1.522, O5 1.427, H19 1.087, H20 1.086
O5: C4 1.427, C6 1.352
C6: O5 1.352, O7 1.210, C8 1.473
O7: C6 1.210
C8: C6 1.473, C9 1.339, H21 1.080
C9: C8 1.339, C10 1.500, H22 1.086
C10: C9 1.500, C11 1.512, H23 1.092, H24 1.085
C11: C10 1.512, C12 1.393, C16 1.395
C12: C11 1.393, C13 1.392, H25 1.083
C13: C12 1.392, C14 1.390, H26 1.080
C14: C13 1.390, C15 1.391, H27 1.080
C15: C14 1.391, C16 1.390, H28 1.082
C16: C11 1.395, C15 1.390, H29 1.082

Angles: N1–C2–C3 179°, C2–C3–C4 112°, C3–C4–O5 111°, C4–O5–C6 115°, O5–C6–O7 123°, O5–C6–C8 110°, O7–C6–C8 128°, C6–C8–C9 125°, C8–C9–C10 128°, C9–C10–C11 110°, C10–C11–C12 121°, C10–C11–C16 120°, C12–C11–C16 119°, C11–C12–C13 121°, C12–C13–C14 120°, C13–C14–C15 120°, C14–C15–C16 120°, C11–C16–C15 120°

C8=C9 Z: C6 and C10 on the same side

29
N#CCCOC(=O)/C=C\Cc1ccccc1
N -1.703 4.122 -4.134
C -1.299 3.039 -4.121
C -0.807 1.662 -4.103
C -1.733 0.737 -3.327
O -1.868 1.152 -1.968
C -0.840 0.816 -1.156
O 0.129 0.207 -1.550
C -1.112 1.286 0.213
C -0.251 1.221 1.236
C 1.143 0.668 1.242
C 1.156 -0.686 1.915
C 1.400 -0.807 3.281
C 1.371 -2.054 3.899
C 1.098 -3.194 3.152
C 0.854 -3.080 1.787
C 0.880 -1.834 1.172
H 0.189 1.640 -3.665
H -0.729 1.307 -5.130
H -1.342 -0.277 -3.363
H -2.741 0.766 -3.731
H -2.094 1.711 0.363
H -0.609 1.585 2.194
H 1.782 1.353 1.803
H 1.524 0.583 0.230
H 1.621 0.078 3.865
H 1.567 -2.133 4.958
H 1.077 -4.163 3.629
H 0.646 -3.964 1.199
H 0.691 -1.741 0.111